# Computed conformers (gas phase, atoms numbered as in the SMILES, hydrogens last, ±0.4 kJ/mol)

## C[C@H](C[C@H]1CCOCCC[C@@H]1CN)[C@@H]1CCS[C@H](NN)O1

| conformer | shape | energy above the lowest (kJ/mol) |
| --- | --- | --- |
| 1 | C1-C2-C3-C4 69°; C2-C3-C4-C5 73°; C10-C11-C12-N13 -76°; C11-C12-N13-H42 -77°; C1-C2-C14-C15 -170°; C2 on C14 equatorial; N19 on C18 equatorial | 0.0 |
| 2 | C1-C2-C3-C4 78°; C2-C3-C4-C5 75°; C10-C11-C12-N13 -69°; C11-C12-N13-H42 -77°; C1-C2-C14-C15 -167°; C2 on C14 equatorial; N19 on C18 equatorial | 5.4 |
| 3 | C1-C2-C3-C4 81°; C2-C3-C4-C5 75°; C10-C11-C12-N13 -63°; C11-C12-N13-H42 173°; C1-C2-C14-C15 -52°; C2 on C14 equatorial; N19 on C18 equatorial | 6.1 |
| 4 | C1-C2-C3-C4 157°; C2-C3-C4-C5 -180°; C10-C11-C12-N13 63°; C11-C12-N13-H42 -68°; C1-C2-C14-C15 -65°; C2 on C14 equatorial; N19 on C18 equatorial | 7.0 |
| 5 | C1-C2-C3-C4 89°; C2-C3-C4-C5 74°; C10-C11-C12-N13 -68°; C11-C12-N13-H42 61°; C1-C2-C14-C15 -54° | 12.3 |

## CCc1cc(/C(N)=N\O)cc(C(=O)Nc2nnco2)c1C#N

| conformer | shape | energy above the lowest (kJ/mol) |
| --- | --- | --- |
| 1 | C1-C2-C3-C4 -95°; C4-C5-C6-N7 -143°; C5-C6-N7-H29 175°; C6-N8-O9-H31 173°; C10-C11-C12-O13 -45° | 0.0 |
| 2 | C1-C2-C3-C4 -96°; C4-C5-C6-N7 -36°; C5-C6-N7-H29 -48°; C6-N8-O9-H31 -175°; C10-C11-C12-O13 -47° | 1.3 |
| 3 | C1-C2-C3-C4 95°; C4-C5-C6-N7 143°; C5-C6-N7-H29 -46°; C6-N8-O9-H31 -174°; C10-C11-C12-O13 -15° | 3.5 |
| 4 | C1-C2-C3-C4 -94°; C4-C5-C6-N7 -36°; C5-C6-N7-H29 -176°; C6-N8-O9-H31 -175°; C10-C11-C12-O13 -143° | 4.2 |
| 5 | C1-C2-C3-C4 -98°; C4-C5-C6-N7 -38°; C5-C6-N7-H29 -47°; C6-N8-O9-H31 -175°; C10-C11-C12-O13 126° | 9.0 |

## Cc1cccc(NC(=O)[C@]2(NC(=O)c3ncc[nH]3)CCS2)c1

| conformer | shape | energy above the lowest (kJ/mol) |
| --- | --- | --- |
| 1 | C5-C6-N7-C8 -4°; C6-N7-C8-O9 1°; N7-C8-C10-N11 -58°; C8-C10-N11-C12 82°; C10-N11-C12-O13 -11°; hydrogen bond N7-H···O13 1.89 Å | 0.0 |
| 2 | C5-C6-N7-C8 -173°; C6-N7-C8-O9 2°; N7-C8-C10-N11 -161°; C8-C10-N11-C12 -173°; C10-N11-C12-O13 -1° | 1.9 |
| 3 | C5-C6-N7-C8 7°; C6-N7-C8-O9 2°; N7-C8-C10-N11 -160°; C8-C10-N11-C12 -173°; C10-N11-C12-O13 -1° | 2.3 |
| 4 | C5-C6-N7-C8 175°; C6-N7-C8-O9 3°; N7-C8-C10-N11 71°; C8-C10-N11-C12 -79°; C10-N11-C12-O13 5°; hydrogen bond N7-H···O13 1.93 Å | 9.8 |
| 5 | C5-C6-N7-C8 169°; C6-N7-C8-O9 3°; N7-C8-C10-N11 71°; C8-C10-N11-C12 -79°; C10-N11-C12-O13 5°; hydrogen bond N7-H···O13 1.92 Å | 9.8 |

## Cc1ccc([C@H]2CCC=C[C@@H]2C2CC2)cc1

| conformer | shape | energy above the lowest (kJ/mol) |
| --- | --- | --- |
| 1 | C4-C5-C6-C7 -55°; C10-C11-C12-C13 150° | 0.0 |
| 2 | C4-C5-C6-C7 -60°; C10-C11-C12-C13 33° | 4.8 |
| 3 | C4-C5-C6-C7 118°; C10-C11-C12-C13 33° | 4.9 |
| 4 | C4-C5-C6-C7 -79°; C10-C11-C12-C13 -72° | 13.3 |
| 5 | C4-C5-C6-C7 107°; C10-C11-C12-C13 -92° | 13.7 |

## C#Cc1c(SC)nc(P(C)C)c(NC(C)=O)c1C

| conformer | shape | energy above the lowest (kJ/mol) |
| --- | --- | --- |
| 1 | C3-C4-S5-C6 180°; N7-C8-P9-C10 -99°; C8-C12-N13-C14 -116°; C12-N13-C14-C15 173° | 0.0 |
| 2 | C3-C4-S5-C6 -180°; N7-C8-P9-C10 -99°; C8-C12-N13-C14 -115°; C12-N13-C14-C15 171° | 0.2 |
| 3 | C3-C4-S5-C6 180°; N7-C8-P9-C10 38°; C8-C12-N13-C14 -61°; C12-N13-C14-C15 174° | 8.3 |
| 4 | C3-C4-S5-C6 179°; N7-C8-P9-C10 -7°; C8-C12-N13-C14 -104°; C12-N13-C14-C15 -11° | 9.7 |

## COC(=O)c1nc(O)cs1

| conformer | shape | energy above the lowest (kJ/mol) |
| --- | --- | --- |
| 1 | C1-O2-C3-O4 0°; O2-C3-C5-N6 1°; N6-C7-O8-H14 0° | 0.0 |
| 2 | C1-O2-C3-O4 0°; O2-C3-C5-N6 -180°; N6-C7-O8-H14 0° | 2.5 |
| 3 | C1-O2-C3-O4 0°; O2-C3-C5-N6 0°; N6-C7-O8-H14 -180° | 14.3 |
| 4 | C1-O2-C3-O4 0°; O2-C3-C5-N6 -180°; N6-C7-O8-H14 -180° | 18.3 |

15
COC(=O)c1nc(O)cs1 conformer 1, 0.0 kJ/mol
C 0.1380 -1.2147 -2.9003
O -0.2193 -0.6200 -1.6452
C 0.7955 -0.4998 -0.7951
O 1.9318 -0.8424 -1.0174
C 0.3892 0.1143 0.4883
N -0.8216 0.4991 0.8084
C -0.8175 1.0171 2.0603
O -1.9652 1.4754 2.5949
C 0.3905 1.0344 2.7073
S 1.5812 0.3634 1.6898
H 0.8926 -0.6130 -3.3993
H 0.5259 -2.2173 -2.7426
H -0.7791 -1.2412 -3.4758
H -2.6504 1.3442 1.9325
H 0.6086 1.4006 3.6941

15
COC(=O)c1nc(O)cs1 conformer 2, 2.5 kJ/mol
C 2.6020 -0.6125 -1.8365
O 1.3205 -0.1457 -1.3977
C 1.0295 -0.4515 -0.1238
O 1.7521 -1.0593 0.6162
C -0.3113 0.0674 0.2382
N -0.8321 -0.0899 1.4295
C -2.0589 0.4806 1.4735
O -2.7735 0.4341 2.6125
C -2.4946 1.0800 0.3206
S -1.2958 0.9157 -0.8782
H 3.3880 -0.1772 -1.2256
H 2.6905 -0.2900 -2.8668
H 2.6501 -1.6955 -1.7646
H -2.2381 -0.0394 3.2565
H -3.4284 1.5831 0.1461

15
COC(=O)c1nc(O)cs1 conformer 3, 14.3 kJ/mol
C 0.6923 -1.8825 2.5481
O 0.6446 -1.2038 1.2861
C -0.3348 -0.3132 1.1874
O -1.1380 -0.0626 2.0538
C -0.3532 0.3683 -0.1278
N 0.4773 0.1548 -1.1133
C 0.1562 0.9562 -2.1565
O 0.9322 0.8486 -3.2558
C -0.9222 1.7854 -1.9727
S -1.5649 1.5480 -0.4104
H 1.5322 -2.5624 2.4761
H -0.2332 -2.4261 2.7170
H 0.8402 -1.1677 3.3529
H 0.6159 1.4598 -3.9241
H -1.3444 2.4972 -2.6608

15
COC(=O)c1nc(O)cs1 conformer 4, 18.3 kJ/mol
C -3.0364 0.7702 -1.0192
O -1.7598 0.7714 -0.3692
C -0.9721 -0.2646 -0.7012
O -1.2710 -1.1305 -1.4745
C 0.3186 -0.1828 0.0280
N 1.2670 -1.0691 -0.1140
C 2.3202 -0.7417 0.6701
O 3.3808 -1.5744 0.6249
C 2.1860 0.4002 1.4203
S 0.6576 1.0956 1.1231
H -3.5466 1.6545 -0.6572
H -3.5874 -0.1290 -0.7581
H -2.9079 0.8109 -2.0974
H 4.0601 -1.2522 1.2208
H 2.8910 0.8415 2.1036